Geometry, calculated (gas phase, Å, at the energy minimum)

O[C@@H](c1cccnn1)[C@]1(Cl)NN[C@@H]2SCC[C@@H]21, C10H13ClN4OS:

30
O[C@@H](c1cccnn1)[C@]1(Cl)NN[C@@H]2SCC[C@@H]21 C10H13ClN4OS
H 5.722 0.052 -0.743
C -2.368 -1.378 0.672
C -1.605 -0.060 0.983
H 1.707 -1.007 -1.851
N 2.912 1.211 0.365
H -0.860 -0.767 -1.474
C 2.440 -0.437 -1.301
O 0.500 1.854 0.907
H -2.563 -1.967 1.565
C 2.045 0.509 -0.350
H -2.066 1.152 -0.759
H 0.137 1.192 -0.990
H 1.415 2.046 1.174
C -3.812 0.807 0.403
H -1.068 -2.895 0.272
C -2.327 1.106 0.301
C 3.791 -0.620 -1.463
C 0.595 0.844 -0.054
H 4.189 -1.330 -2.172
N -0.475 -1.299 -0.697
H -2.052 2.053 0.760
C 4.648 0.148 -0.670
Cl 0.709 -1.272 1.659
C -0.222 -0.372 0.398
H -4.413 1.418 -0.267
H -4.179 0.935 1.421
N -1.528 -2.158 -0.249
S -3.952 -0.923 -0.110
N 4.226 1.038 0.217
H -1.545 0.122 2.053

Rotational constants (GHz): 0.977, 0.233, 0.220

O[C@@H](c1cccnn1)[C@]1(Cl)NN[C@@H]2SCC[C@H]21, C10H13ClN4OS:

30
O[C@@H](c1cccnn1)[C@]1(Cl)NN[C@@H]2SCC[C@H]21 C10H13ClN4OS
H -0.822 0.318 -1.598
C -0.604 -2.702 0.289
Cl 2.206 -1.089 0.225
N -2.043 -0.806 0.505
C 0.135 0.829 -1.526
C -0.915 -1.440 0.800
N 2.191 2.198 1.153
C -0.012 -0.664 1.736
O -0.767 0.229 2.514
N -2.930 -1.337 -0.334
C -2.666 -2.527 -0.862
C 0.574 1.093 -0.105
H 2.565 1.464 -0.796
H -3.422 -2.902 -1.538
H 0.268 2.245 -3.201
H -0.972 2.645 -2.009
H 0.889 0.238 -2.046
C 0.030 2.243 -2.141
H 1.105 1.287 2.561
C 1.064 0.123 0.956
H -0.198 1.683 0.402
H 3.200 2.210 1.208
H 0.313 -3.199 0.567
H -1.591 0.378 2.025
H -1.361 -4.235 -1.015
C 1.788 1.982 -0.229
S 1.197 3.366 -1.246
C -1.516 -3.262 -0.574
N 1.785 0.981 1.873
H 0.509 -1.349 2.406

Rotational constants (GHz): 0.628, 0.308, 0.267